# Bonds broken and formed (calculated, isolated molecules, 298.15 K, bond dissociation enthalpies in kcal/mol, from a machine-learned potential, ±0.5 kcal/mol)

CS(=O)(=O)CCCCCN + OO (hydrogen peroxide) -> NCO + CS(=O)(=O)CCCCO
Broken: C-C in CS(=O)(=O)CCCCCN 82.3, O-O in OO (hydrogen peroxide) 50.1
Formed: C-O in NCO 92.4, C-O in CS(=O)(=O)CCCCO 96.7
ΔH = 132.4 - 189.1 = -56.7 kcal/mol